## Isomers of C11H15N7O, computed (isolated molecules, 298.15 K, machine-learned potential, ±0.3 kcal/mol)

{"isomer": "NC(=O)[C@H]1NCC[C@H]2[C@@H]1N[C@@H]2/N=C\\c1ccnnn1", "delta_h_relative_to_the_lowest_isomer_listed_kcal_per_mol": 9.3}
{"isomer": "NC(=O)[C@H]1NCC[C@H]2[C@@H]1N[C@H]2/N=C\\c1ccnnn1", "delta_h_relative_to_the_lowest_isomer_listed_kcal_per_mol": 6.6}
{"isomer": "NC(=O)[C@H]1NCC[C@H]2[C@@H]1N[C@@H]2/N=C/c1ccnnn1", "delta_h_relative_to_the_lowest_isomer_listed_kcal_per_mol": 0.0}
{"isomer": "NC(=O)[C@H]1NCC[C@@H]2[C@H]1N[C@H]2/N=C\\c1ccnnn1", "delta_h_relative_to_the_lowest_isomer_listed_kcal_per_mol": 4.9}